Bond lengths and angles (calculated, gas phase, atoms numbered as in the SMILES, hydrogens last)

**COC(=O)c1csnc1C#N**

bond     length (Å)
C1-O2    1.435
O2-C3    1.331
C3=O4    1.205
C3-C5    1.481
C5:C6    1.372
C6:S7    1.687
S7:N8    1.636
N8:C9    1.324
C9-C10   1.436
C10#N11  1.157
C9:C5    1.425

angle       value (degrees)
C1-O2-C3    114.9
O2-C3-O4    125.0
O2-C3-C5    111.7
O4-C3-C5    123.3
C3-C5-C6    121.5
C3-C5-C9    129.0
C6-C5-C9    109.5
C5-C6-S7    109.3
C6-S7-N8    96.0
S7-N8-C9    109.0
N8-C9-C10   117.6
N8-C9-C5    116.2
C10-C9-C5   126.2
C9-C10-N11  178.8

**C[Si](C)(C)/C=C\[C@@H]1C[C@@H]1Cl**

bond     length (Å)
C1-Si2   1.867
Si2-C3   1.871
Si2-C4   1.871
Si2-C5   1.869
C5=C6    1.342
C6-C7    1.473
C7-C8    1.519
C8-C9    1.487
C9-Cl10  1.753
C9-C7    1.508

angle       value (degrees)
C1-Si2-C3   109.1
C1-Si2-C4   109.0
C1-Si2-C5   107.2
C3-Si2-C4   109.8
C3-Si2-C5   110.9
C4-Si2-C5   110.9
Si2-C5-C6   127.8
C5-C6-C7    125.0
C6-C7-C8    119.2
C6-C7-C9    121.1
C8-C7-C9    58.9
C7-C8-C9    60.2
C8-C9-Cl10  119.5
C8-C9-C7    60.9

**C[Si](C)(C)/C=C\[C@@H]1C[C@H]1Cl**

bond     length (Å)
C1-Si2   1.868
Si2-C3   1.869
Si2-C4   1.868
Si2-C5   1.874
C5=C6    1.341
C6-C7    1.490
C7-C8    1.508
C8-C9    1.492
C9-Cl10  1.754
C9-C7    1.501

angle       value (degrees)
C1-Si2-C3   109.4
C1-Si2-C4   109.3
C1-Si2-C5   112.2
C3-Si2-C4   109.5
C3-Si2-C5   110.0
C4-Si2-C5   106.4
Si2-C5-C6   128.0
C5-C6-C7    124.6
C6-C7-C8    120.0
C6-C7-C9    119.2
C8-C7-C9    59.4
C7-C8-C9    60.0
C8-C9-Cl10  119.0
C8-C9-C7    60.5